**Conformers, calculated (isolated molecules, atoms numbered as in the SMILES, hydrogens last, ±0.004 eV)**

N#CCC[C@@H](F)CC(=O)O:

conformer: shape, ΔE (eV)
1: C2-C3-C4-C5 -178°; C3-C4-C5-F6 62°; C4-C5-C7-C8 73°; C5-C7-C8-O9 6°; C7-C8-O10-H18 -179°, 0.000
2: C2-C3-C4-C5 -78°; C3-C4-C5-F6 -63°; C4-C5-C7-C8 64°; C5-C7-C8-O9 4°; C7-C8-O10-H18 179°, 0.014
3: C2-C3-C4-C5 63°; C3-C4-C5-F6 61°; C4-C5-C7-C8 -63°; C5-C7-C8-O9 61°; C7-C8-O10-H18 -180°, 0.031
4: C2-C3-C4-C5 -51°; C3-C4-C5-F6 -175°; C4-C5-C7-C8 -54°; C5-C7-C8-O9 66°; C7-C8-O10-H18 180°, 0.034
5: C2-C3-C4-C5 175°; C3-C4-C5-F6 -59°; C4-C5-C7-C8 69°; C5-C7-C8-O9 9°; C7-C8-O10-H18 -179°, 0.050

CC(=O)[C@@]1(NC(=O)CCl)CC[C@@H]2C[C@@H](Cl)[C@@H](CN)CC[C@@H]2C1:

1: C1-C2-C4-N5 35°; C2-C4-N5-C6 59°; C4-N5-C6-O7 -5°; N5-C6-C8-Cl9 0°; C14-C16-C17-N18 -49°, 0.000
2: C1-C2-C4-N5 -24°; C2-C4-N5-C6 -65°; C4-N5-C6-O7 9°; N5-C6-C8-Cl9 7°; C14-C16-C17-N18 -177°; C2 on C4 equatorial; N5 on C4 axial; C13 on C12 equatorial; C20 on C21 axial, 0.001
3: C1-C2-C4-N5 -138°; C2-C4-N5-C6 52°; C4-N5-C6-O7 7°; N5-C6-C8-Cl9 -5°; C14-C16-C17-N18 -177°; C2 on C4 equatorial; N5 on C4 axial; C13 on C12 equatorial; C20 on C21 axial, 0.052
4: C1-C2-C4-N5 -40°; C2-C4-N5-C6 -54°; C4-N5-C6-O7 7°; N5-C6-C8-Cl9 0°; C14-C16-C17-N18 -165°, 0.116
5: C1-C2-C4-N5 -130°; C2-C4-N5-C6 56°; C4-N5-C6-O7 6°; N5-C6-C8-Cl9 -2°; C14-C16-C17-N18 -165°, 0.125

CC(=O)[C@@]1(NC(=O)CCl)CC[C@@H]2C[C@@H](Cl)[C@H](CN)CC[C@@H]2C1:

1: C1-C2-C4-N5 172°; C2-C4-N5-C6 -179°; C4-N5-C6-O7 1°; N5-C6-C8-Cl9 1°; C14-C16-C17-N18 167°; hydrogen bond N5-H···O3 1.99 Å, 0.000
2: C1-C2-C4-N5 -170°; C2-C4-N5-C6 -178°; C4-N5-C6-O7 -1°; N5-C6-C8-Cl9 -3°; C14-C16-C17-N18 -65°; C2 on C4 axial; N5 on C4 equatorial; C13 on C12 axial; C20 on C21 equatorial; hydrogen bond N5-H···O3 1.99 Å, 0.005
3: C1-C2-C4-N5 30°; C2-C4-N5-C6 59°; C4-N5-C6-O7 -7°; N5-C6-C8-Cl9 -6°; C14-C16-C17-N18 162°; C2 on C4 equatorial; N5 on C4 axial; C13 on C12 equatorial; C20 on C21 axial, 0.023
4: C1-C2-C4-N5 -122°; C2-C4-N5-C6 50°; C4-N5-C6-O7 2°; N5-C6-C8-Cl9 -3°; C14-C16-C17-N18 166°; C2 on C4 axial; N5 on C4 equatorial; C13 on C12 axial; C20 on C21 equatorial, 0.072
5: C1-C2-C4-N5 -34°; C2-C4-N5-C6 -60°; C4-N5-C6-O7 7°; N5-C6-C8-Cl9 4°; C14-C16-C17-N18 179°, 0.129